Geometry and vibrations (computed, gas phase, Å, at the energy minimum):

**C[S@](=O)[C@H](O)[C@H](O)CB(O)O, C4H11BO5S**

Harmonic vibrations (cm^-1): 39, 57, 69, 88, 142, 151, 230, 249, 262, 285, 307, 331, 340, 383, 407, 446, 496, 503, 550, 576, 626, 636, 682, 742, 821, 861, 946, 961, 1001, 1020, 1042, 1055, 1061, 1101, 1141, 1177, 1220, 1244, 1296, 1323, 1337, 1375, 1394, 1408, 1441, 1462, 1466, 1471, 1490, 3006, 3015, 3046, 3050, 3077, 3158, 3160, 3528, 3848, 3856, 3906
Zero-point energy: 451 kJ/mol
Entropy at 298.15 K (vibrations below 60 cm^-1 counted as 60): 473.7 J/(mol K)
Rotational constants (GHz): 1.558, 0.574, 0.513

22
C[S@](=O)[C@H](O)[C@H](O)CB(O)O C4H11BO5S
C 0.443 -0.904 -0.473
H 0.799 -1.865 -0.084
B -1.585 0.155 1.697
H -2.943 1.450 1.230
H 0.388 1.142 0.129
S 1.349 -0.747 -2.080
H 0.229 -1.083 2.193
H 2.369 0.766 1.410
H -2.192 -1.614 2.258
O 2.141 0.179 0.687
O -1.988 1.391 1.293
H 1.299 1.147 -3.441
C -0.025 -0.084 1.831
C 1.031 0.987 -2.400
O 0.410 -1.499 -2.975
H -0.026 1.194 -2.244
O -2.543 -0.752 2.041
O -0.912 -0.927 -0.777
C 0.727 0.186 0.535
H 1.663 1.591 -1.752
H 0.337 0.628 2.581
H -0.969 -1.343 -1.660

**C[S@](=O)[C@@H](O)[C@@H](O)CB(O)O, C4H11BO5S**

Harmonic vibrations (cm^-1): 55, 70, 78, 119, 164, 188, 200, 238, 272, 315, 325, 340, 367, 434, 466, 497, 518, 536, 601, 652, 712, 722, 763, 803, 822, 842, 937, 958, 967, 1021, 1037, 1057, 1095, 1114, 1132, 1192, 1226, 1256, 1275, 1332, 1347, 1373, 1402, 1432, 1444, 1454, 1456, 1465, 1493, 3024, 3052, 3055, 3076, 3085, 3155, 3178, 3538, 3718, 3738, 3850
Zero-point energy: 455 kJ/mol
Entropy at 298.15 K (vibrations below 60 cm^-1 counted as 60): 460.4 J/(mol K)
Rotational constants (GHz): 1.936, 0.500, 0.473

22
C[S@](=O)[C@@H](O)[C@@H](O)CB(O)O C4H11BO5S
H -2.084 -2.173 2.940
O 0.472 1.412 -3.056
H -0.538 -1.089 -1.163
C -1.067 -1.897 2.674
O 0.154 3.493 -2.017
C 0.598 -0.546 0.991
H 1.015 0.070 1.790
H -1.069 1.301 -0.384
H 1.815 0.295 -0.515
H -0.570 -1.430 3.523
C 0.744 0.138 -0.372
H 0.314 2.150 0.274
H -0.505 -2.752 2.312
O 1.239 -1.782 0.985
O -1.777 -1.418 0.175
H 1.130 -2.131 0.091
O 0.370 -0.805 -1.382
H 0.268 3.794 -2.922
H 0.468 0.466 -2.855
S -1.206 -0.695 1.360
C 0.006 1.461 -0.516
B 0.225 2.136 -1.933

**C[S@](=O)[C@H](O)[C@@H](O)CBr, C4H9BrO3S**

Harmonic vibrations (cm^-1): 46, 77, 92, 181, 183, 214, 228, 287, 301, 340, 350, 401, 472, 538, 670, 696, 711, 729, 756, 850, 947, 953, 971, 1057, 1065, 1083, 1114, 1168, 1242, 1247, 1272, 1315, 1338, 1387, 1427, 1453, 1462, 1475, 1485, 3048, 3062, 3094, 3114, 3153, 3162, 3188, 3607, 3718
Zero-point energy: 363 kJ/mol
Entropy at 298.15 K (vibrations below 60 cm^-1 counted as 60): 434.1 J/(mol K)
Rotational constants (GHz): 1.628, 0.514, 0.458

18
C[S@](=O)[C@H](O)[C@@H](O)CBr C4H9BrO3S
Br -1.559 -1.364 2.270
O 1.934 -0.360 0.394
H 0.886 -1.792 2.219
C 0.534 -0.491 0.550
H 0.144 -1.266 -0.112
S -0.089 1.128 -1.588
C -0.117 0.860 0.235
C -1.477 0.064 -1.989
H -1.548 0.049 -3.073
O 1.140 0.430 -2.087
H 0.543 -0.104 2.680
O 0.579 1.896 0.855
H 2.067 -0.223 -0.560
H 1.509 1.629 0.850
H -1.305 -0.943 -1.615
H -1.162 0.903 0.544
C 0.306 -0.906 1.989
H -2.384 0.489 -1.562

**C[S@](=O)[C@@H](O)[C@@H](O)CBr, C4H9BrO3S**

Harmonic vibrations (cm^-1): 49, 61, 102, 112, 183, 219, 226, 231, 312, 344, 355, 415, 445, 505, 574, 635, 654, 706, 754, 861, 952, 965, 1013, 1051, 1069, 1135, 1151, 1172, 1212, 1238, 1251, 1332, 1335, 1390, 1428, 1458, 1464, 1473, 1476, 3016, 3046, 3079, 3107, 3153, 3163, 3190, 3477, 3799
Zero-point energy: 361 kJ/mol
Entropy at 298.15 K (vibrations below 60 cm^-1 counted as 60): 442.3 J/(mol K)
Rotational constants (GHz): 2.728, 0.361, 0.350

18
C[S@](=O)[C@@H](O)[C@@H](O)CBr C4H9BrO3S
H -1.558 1.029 -0.025
Br -0.967 3.763 -1.109
H 1.803 -1.989 1.570
H -0.450 1.573 -2.171
H 0.614 -3.311 1.718
O -1.577 -1.934 0.475
H 1.093 -2.736 0.095
H -0.381 2.620 1.242
C -0.472 1.177 -0.045
C -0.107 2.022 -1.247
H 1.289 -0.063 -0.027
S -0.436 -1.277 1.188
C 0.212 -0.179 -0.158
O -0.073 -0.826 -1.352
C 0.920 -2.450 1.130
H -0.866 -1.371 -1.163
H 0.961 2.216 -1.281
O -0.004 1.738 1.161

**C[S@](=O)[C@H](O)[C@H](O)CC1CCC1, C8H16O3S**

Harmonic vibrations (cm^-1): 44, 56, 78, 97, 115, 167, 198, 218, 238, 250, 279, 297, 302, 333, 411, 425, 453, 538, 568, 626, 640, 686, 740, 783, 799, 864, 909, 942, 948, 958, 964, 990, 995, 1045, 1061, 1070, 1130, 1134, 1148, 1164, 1203, 1221, 1247, 1260, 1264, 1274, 1276, 1285, 1302, 1319, 1326, 1338, 1386, 1396, 1417, 1467, 1471, 1476, 1485, 1487, 1492, 1520, 3002, 3013, 3024, 3036, 3037, 3049, 3057, 3072, 3083, 3094, 3119, 3135, 3159, 3162, 3534, 3846
Zero-point energy: 628 kJ/mol
Entropy at 298.15 K (vibrations below 60 cm^-1 counted as 60): 484.9 J/(mol K)
Rotational constants (GHz): 2.211, 0.347, 0.323

28
C[S@](=O)[C@H](O)[C@H](O)CC1CCC1 C8H16O3S
H 1.221 -0.180 1.294
C 2.138 1.549 -0.046
H -1.183 -4.443 1.374
H -3.421 -1.617 0.134
O -3.392 -2.702 1.719
H 0.056 -3.201 1.037
H 0.497 3.269 -1.201
C 2.563 2.554 -1.137
H -1.175 0.838 -1.114
C -0.457 -0.516 0.357
O -2.697 -1.070 -0.231
H -0.169 -1.289 -0.365
S -1.961 -2.318 1.949
H -1.350 -3.416 -0.075
H -2.219 -0.024 1.491
C 1.115 2.504 -1.671
C -0.998 -3.458 0.954
H 0.959 2.530 -2.747
C -0.411 0.836 -0.334
H 2.857 0.780 0.240
H -0.678 1.611 0.392
C -1.853 -0.832 0.846
H 1.241 0.341 -1.617
C 0.938 1.151 -0.948
H 3.259 2.099 -1.840
O 0.375 -0.577 1.509
H 1.789 2.069 0.848
H 2.957 3.514 -0.816